Isomers of C10H13F3O (computed, isolated molecules, 298.15 K, machine-learned potential, ±0.2 kcal/mol)

isomer: ΔH relative to the lowest isomer listed (kcal/mol)
C[C@@H]1CCC[C@H]1OCC#CC(F)(F)F: 0.0
C[C@@H]1CCC[C@@H]1OCC#CC(F)(F)F: 0.2